A distorted molecule, computed positions (Å) and forces (kJ/mol/Å, ±0.9). Atoms in the order of the SMILES, hydrogens last

# C=C[C@@H](CC)S/C=C/C(C)=O

Energy above the relaxed shape: 339.4 kJ/mol

atom  x (Å)   y (Å)   z (Å)   Fx (kJ/mol/Å)  Fy (kJ/mol/Å)  Fz (kJ/mol/Å)
C1    2.427   -0.136  -0.808  -1.6           2.0            -2.6
C2    1.567   -1.075  -0.414  1.8            -1.9           2.6
C3    0.182   -1.213  -0.948  5.7            5.4            -1.9
C4    -0.113  -2.616  -1.474  -3.4           -3.3           2.7
C5    0.743   -2.966  -2.683  -0.2           1.7            -1.6
S6    -1.045  -0.891  0.371   -7.3           29.7           15.5
C7    -0.681  0.750   0.772   61.9           -22.5          -60.9
C8    -1.375  1.486   1.654   -293.1         -361.4         87.5
C9    -1.254  2.725   2.092   1140.1         563.6          -707.2
C10   -1.802  3.625   2.937   -341.4         114.6          333.3
O11   -0.027  3.408   1.362   -467.7         -252.1         282.4
H12   3.418   -0.069  -0.386  0.8            -0.7           0.8
H13   2.156   0.592   -1.561  -0.3           0.1            0.5
H14   1.851   -1.791  0.350   -0.1           0.4            -0.3
H15   0.010   -0.479  -1.739  -1.0           -0.1           1.6
H16   0.057   -3.336  -0.669  0.1            0.8            -0.7
H17   -1.171  -2.679  -1.735  -0.5           -0.3           -0.3
H18   1.803   -2.936  -2.436  0.8            0.1            0.0
H19   0.570   -2.262  -3.497  0.3            -0.8           1.1
H20   0.505   -3.964  -3.046  -0.2           0.9            0.9
H21   0.175   1.199   0.280   -2.7           1.7            3.1
H22   -2.231  1.084   2.180   -34.4          -118.5         -23.6
H23   -1.433  4.639   3.050   45.6           -39.2          -55.2
H24   -1.765  3.106   3.895   -48.0          37.6           64.8
H25   -2.846  3.641   2.621   -55.2          42.0           57.5